**Reaction energies, calculated (gas phase, 298.15 K, machine-learned potential, ±0.6 kcal/mol)**

reaction,heat of reaction (kcal/mol),ΔG (kcal/mol)
CC + CC1CCSN1 -> CCC1CCSN1 + C,-2.6,-1.8
CCC1NSCC1Cl + Cl -> CCC1CCSN1 + ClCl,30.8,29.9
ClCCC1CCSN1 + Cl -> CCC1CCSN1 + ClCl,29.0,28.4